## Bond dissociation enthalpies (computed, gas phase, 298.15 K, machine-learned potential, ±0.5 kcal/mol)

### N#CCC#CCCO

{"bond": "C-C", "radicals_formed": "[C]#N + [CH2]C#CCCO", "bond_dissociation_enthalpy_kcal_per_mol": 105.6}
{"bond": "C-C", "radicals_formed": "[CH2]C#N + [C]#CCCO", "bond_dissociation_enthalpy_kcal_per_mol": 113.7}
{"bond": "C-C", "radicals_formed": "[C]#CCC#N + [CH2]CO", "bond_dissociation_enthalpy_kcal_per_mol": 127.3}
{"bond": "C-C", "radicals_formed": "[CH2]C#CCC#N + [CH2]O", "bond_dissociation_enthalpy_kcal_per_mol": 77.0}
{"bond": "C-O", "radicals_formed": "[CH2]CC#CCC#N + [OH]", "bond_dissociation_enthalpy_kcal_per_mol": 95.9}
{"bond": "C-H", "radicals_formed": "N#C[CH]C#CCCO + [H]", "bond_dissociation_enthalpy_kcal_per_mol": 83.3}
{"bond": "C-H", "radicals_formed": "N#CCC#C[CH]CO + [H]", "bond_dissociation_enthalpy_kcal_per_mol": 91.1}
{"bond": "C-H", "radicals_formed": "N#CCC#CC[CH]O + [H]", "bond_dissociation_enthalpy_kcal_per_mol": 96.8}
{"bond": "O-H", "radicals_formed": "N#CCC#CCC[O] + [H]", "bond_dissociation_enthalpy_kcal_per_mol": 106.0}

### N#CCC#CCCl

{"bond": "C-C", "radicals_formed": "[C]#N + [CH2]C#CCCl", "bond_dissociation_enthalpy_kcal_per_mol": 104.8}
{"bond": "C-C", "radicals_formed": "[CH2]C#N + [C]#CCCl", "bond_dissociation_enthalpy_kcal_per_mol": 114.5}
{"bond": "C-C", "radicals_formed": "[C]#CCC#N + [CH2]Cl", "bond_dissociation_enthalpy_kcal_per_mol": 120.8}
{"bond": "C-Cl", "radicals_formed": "[CH2]C#CCC#N + [Cl]", "bond_dissociation_enthalpy_kcal_per_mol": 69.9}
{"bond": "C-H", "radicals_formed": "N#C[CH]C#CCCl + [H]", "bond_dissociation_enthalpy_kcal_per_mol": 83.8}
{"bond": "C-H", "radicals_formed": "N#CCC#C[CH]Cl + [H]", "bond_dissociation_enthalpy_kcal_per_mol": 87.5}

### N#CCC#CCS

{"bond": "C-C", "radicals_formed": "[C]#N + [CH2]C#CCS", "bond_dissociation_enthalpy_kcal_per_mol": 105.0}
{"bond": "C-C", "radicals_formed": "[CH2]C#N + [C]#CCS", "bond_dissociation_enthalpy_kcal_per_mol": 114.2}
{"bond": "C-C", "radicals_formed": "[C]#CCC#N + [CH2]S", "bond_dissociation_enthalpy_kcal_per_mol": 117.8}
{"bond": "C-S", "radicals_formed": "[CH2]C#CCC#N + [SH]", "bond_dissociation_enthalpy_kcal_per_mol": 61.9}
{"bond": "C-H", "radicals_formed": "N#C[CH]C#CCS + [H]", "bond_dissociation_enthalpy_kcal_per_mol": 83.1}
{"bond": "C-H", "radicals_formed": "N#CCC#C[CH]S + [H]", "bond_dissociation_enthalpy_kcal_per_mol": 83.8}
{"bond": "S-H", "radicals_formed": "N#CCC#CC[S] + [H]", "bond_dissociation_enthalpy_kcal_per_mol": 87.7}

### N#CCC#CC[N+](=O)[O-]

{"bond": "C-C", "radicals_formed": "[C]#N + [CH2]C#CC[N+](=O)[O-]", "bond_dissociation_enthalpy_kcal_per_mol": 104.7}
{"bond": "C-C", "radicals_formed": "[CH2]C#N + [C]#CC[N+](=O)[O-]", "bond_dissociation_enthalpy_kcal_per_mol": 114.8}
{"bond": "C-C", "radicals_formed": "[C]#CCC#N + [CH2][N+](=O)[O-]", "bond_dissociation_enthalpy_kcal_per_mol": 120.6}
{"bond": "C-H", "radicals_formed": "N#C[CH]C#CC[N+](=O)[O-] + [H]", "bond_dissociation_enthalpy_kcal_per_mol": 84.4}
{"bond": "C-H", "radicals_formed": "N#CCC#C[CH][N+](=O)[O-] + [H]", "bond_dissociation_enthalpy_kcal_per_mol": 87.5}
{"bond": "C-N", "radicals_formed": "[CH2]C#CCC#N + O=[N+][O-]", "bond_dissociation_enthalpy_kcal_per_mol": 44.7}

### NC(=O)CC#CCBr

{"bond": "C-N", "radicals_formed": "[NH2] + O=[C]CC#CCBr", "bond_dissociation_enthalpy_kcal_per_mol": 102.0}
{"bond": "C-C", "radicals_formed": "N[C]=O + [CH2]C#CCBr", "bond_dissociation_enthalpy_kcal_per_mol": 76.6}
{"bond": "C-C", "radicals_formed": "[CH2]C(N)=O + [C]#CCBr", "bond_dissociation_enthalpy_kcal_per_mol": 123.5}
{"bond": "C-C", "radicals_formed": "[C]#CCC(N)=O + [CH2]Br", "bond_dissociation_enthalpy_kcal_per_mol": 122.8}
{"bond": "C-Br", "radicals_formed": "[CH2]C#CCC(N)=O + [Br]", "bond_dissociation_enthalpy_kcal_per_mol": 57.5}
{"bond": "N-H", "radicals_formed": "[NH]C(=O)CC#CCBr + [H]", "bond_dissociation_enthalpy_kcal_per_mol": 115.4}
{"bond": "C-H", "radicals_formed": "NC(=O)[CH]C#CCBr + [H]", "bond_dissociation_enthalpy_kcal_per_mol": 86.7}
{"bond": "C-H", "radicals_formed": "NC(=O)CC#C[CH]Br + [H]", "bond_dissociation_enthalpy_kcal_per_mol": 88.7}

### NC(=O)CC#CCCl

{"bond": "C-N", "radicals_formed": "[NH2] + O=[C]CC#CCCl", "bond_dissociation_enthalpy_kcal_per_mol": 101.8}
{"bond": "C-C", "radicals_formed": "N[C]=O + [CH2]C#CCCl", "bond_dissociation_enthalpy_kcal_per_mol": 76.8}
{"bond": "C-C", "radicals_formed": "[CH2]C(N)=O + [C]#CCCl", "bond_dissociation_enthalpy_kcal_per_mol": 123.3}
{"bond": "C-C", "radicals_formed": "[C]#CCC(N)=O + [CH2]Cl", "bond_dissociation_enthalpy_kcal_per_mol": 120.8}
{"bond": "C-Cl", "radicals_formed": "[CH2]C#CCC(N)=O + [Cl]", "bond_dissociation_enthalpy_kcal_per_mol": 70.4}
{"bond": "N-H", "radicals_formed": "[NH]C(=O)CC#CCCl + [H]", "bond_dissociation_enthalpy_kcal_per_mol": 115.2}
{"bond": "C-H", "radicals_formed": "NC(=O)[CH]C#CCCl + [H]", "bond_dissociation_enthalpy_kcal_per_mol": 86.7}
{"bond": "C-H", "radicals_formed": "NC(=O)CC#C[CH]Cl + [H]", "bond_dissociation_enthalpy_kcal_per_mol": 87.5}

### NC(=O)CC#CCO

{"bond": "C-N", "radicals_formed": "[NH2] + O=[C]CC#CCO", "bond_dissociation_enthalpy_kcal_per_mol": 101.4}
{"bond": "C-C", "radicals_formed": "N[C]=O + [CH2]C#CCO", "bond_dissociation_enthalpy_kcal_per_mol": 76.8}
{"bond": "C-C", "radicals_formed": "[CH2]C(N)=O + [C]#CCO", "bond_dissociation_enthalpy_kcal_per_mol": 122.2}
{"bond": "C-C", "radicals_formed": "[C]#CCC(N)=O + [CH2]O", "bond_dissociation_enthalpy_kcal_per_mol": 119.9}
{"bond": "C-O", "radicals_formed": "[CH2]C#CCC(N)=O + [OH]", "bond_dissociation_enthalpy_kcal_per_mol": 80.9}
{"bond": "N-H", "radicals_formed": "[NH]C(=O)CC#CCO + [H]", "bond_dissociation_enthalpy_kcal_per_mol": 114.8}
{"bond": "C-H", "radicals_formed": "NC(=O)[CH]C#CCO + [H]", "bond_dissociation_enthalpy_kcal_per_mol": 86.3}
{"bond": "C-H", "radicals_formed": "NC(=O)CC#C[CH]O + [H]", "bond_dissociation_enthalpy_kcal_per_mol": 83.7}
{"bond": "O-H", "radicals_formed": "NC(=O)CC#CC[O] + [H]", "bond_dissociation_enthalpy_kcal_per_mol": 106.1}

### NCC#CCC(=O)O

{"bond": "C-N", "radicals_formed": "[NH2] + [CH2]C#CCC(=O)O", "bond_dissociation_enthalpy_kcal_per_mol": 74.2}
{"bond": "C-C", "radicals_formed": "[CH2]N + [C]#CCC(=O)O", "bond_dissociation_enthalpy_kcal_per_mol": 117.6}
{"bond": "C-C", "radicals_formed": "[C]#CCN + [CH2]C(=O)O", "bond_dissociation_enthalpy_kcal_per_mol": 118.1}
{"bond": "C-C", "radicals_formed": "[CH2]C#CCN + O=[C]O", "bond_dissociation_enthalpy_kcal_per_mol": 79.2}
{"bond": "C-O", "radicals_formed": "NCC#CC[C]=O + [OH]", "bond_dissociation_enthalpy_kcal_per_mol": 109.0}
{"bond": "N-H", "radicals_formed": "[NH]CC#CCC(=O)O + [H]", "bond_dissociation_enthalpy_kcal_per_mol": 101.2}
{"bond": "C-H", "radicals_formed": "N[CH]C#CCC(=O)O + [H]", "bond_dissociation_enthalpy_kcal_per_mol": 82.0}
{"bond": "C-H", "radicals_formed": "NCC#C[CH]C(=O)O + [H]", "bond_dissociation_enthalpy_kcal_per_mol": 84.5}
{"bond": "O-H", "radicals_formed": "NCC#CCC([O])=O + [H]", "bond_dissociation_enthalpy_kcal_per_mol": 109.5}